Distorted molecules, computed positions (Å) and forces (eV/Å, ±0.009). Atoms in the order of the SMILES, hydrogens last

CC(=O)[C@@H](Br)CCc1cccs1:

Energy above the relaxed shape: 1.162 eV

atom x y z Fx Fy Fz
C1 1.611 -0.933 2.026 0.354 0.638 0.379
C2 1.192 -1.472 0.688 7.457 15.413 2.111
O3 0.732 -2.425 0.564 -8.148 -16.917 -2.197
C4 1.422 -0.562 -0.510 0.331 0.839 -0.325
Br5 3.321 -0.745 -0.957 -0.005 0.006 -0.018
C6 0.574 -0.894 -1.719 0.033 0.018 0.033
C7 -0.927 -0.759 -1.425 0.018 0.020 0.027
C8 -1.279 0.517 -0.727 -0.014 0.013 0.018
C9 -1.711 0.676 0.562 0.009 -0.011 -0.037
C10 -1.875 2.040 0.936 0.005 0.024 -0.027
C11 -1.558 2.897 -0.077 -0.009 -0.033 0.007
S12 -1.065 2.050 -1.485 -0.007 -0.005 0.018
H13 0.925 -0.129 2.299 0.020 0.018 0.041
H14 1.566 -1.720 2.773 0.001 -0.016 -0.023
H15 2.613 -0.509 1.976 -0.018 0.013 0.076
H16 1.317 0.480 -0.213 0.013 0.029 -0.080
H17 0.787 -1.912 -2.041 0.001 -0.014 -0.019
H18 0.859 -0.219 -2.528 -0.003 -0.028 0.005
H19 -1.471 -0.844 -2.367 -0.016 -0.012 -0.002
H20 -1.245 -1.585 -0.791 -0.027 -0.002 0.000
H21 -1.909 -0.163 1.214 -0.001 0.001 0.004
H22 -2.217 2.367 1.905 -0.001 0.002 0.006
H23 -1.598 3.973 -0.079 0.001 0.005 0.003

C[Si](C)(C)[C@H]1C=C[C@@H](C(F)(F)F)C=C1:

Energy above the relaxed shape: 9.395 eV

atom x y z Fx Fy Fz
C1 -1.947 0.232 -0.388 -4.111 -8.630 -20.699
Si2 -1.109 -1.313 -0.423 3.449 0.047 5.040
C3 -1.748 -2.306 1.125 -1.941 -1.908 -9.136
C4 -0.982 -2.164 -1.969 0.157 -4.114 -0.611
C5 0.807 -0.921 0.339 -0.907 0.730 -2.952
C6 1.539 -0.115 -0.938 -3.770 -7.502 3.604
C7 1.903 1.045 -0.708 2.249 8.531 -2.673
C8 1.745 1.827 0.537 2.803 0.382 1.304
C9 1.052 3.201 0.401 1.862 -3.541 1.232
F10 1.610 3.972 -0.446 1.355 1.346 -3.223
F11 -0.109 2.868 0.094 -6.055 0.146 -2.162
F12 0.998 3.929 1.462 0.042 0.839 3.224
C13 1.214 0.937 1.655 4.686 16.574 2.894
C14 0.815 -0.156 1.753 -0.172 -9.150 -11.397
H15 -1.891 0.746 0.257 1.213 12.166 15.544
H16 -1.589 0.960 -1.490 -0.680 -2.101 3.315
H17 -3.074 0.070 -0.770 2.130 0.366 1.263
H18 -1.890 -1.812 1.916 -1.091 4.214 5.956
H19 -1.143 -3.115 1.298 1.123 -2.309 0.294
H20 -2.776 -2.569 0.643 1.385 -0.315 1.393
H21 -1.920 -2.621 -2.281 -0.527 0.127 0.211
H22 -0.362 -3.183 -1.817 -0.718 2.541 -0.576
H23 -0.734 -1.577 -2.821 0.928 0.367 -0.506
H24 1.196 -1.940 0.283 0.335 0.017 0.667
H25 1.478 -0.751 -1.792 0.573 0.315 -0.817
H26 2.248 1.730 -1.592 -0.267 -1.352 1.431
H27 2.729 2.350 0.762 -0.039 -1.713 0.464
H28 1.166 1.551 2.623 0.183 -0.521 -1.088
H29 0.426 -0.710 2.350 -4.193 -5.551 7.999